Reaction enthalpies from bond strengths, calculated (gas phase, 298.15 K, bond dissociation enthalpies in kJ/mol, ±1.9 kJ/mol):

OCc1nc[nH]n1 + N -> Nc1nc(CO)n[nH]1 + [H][H]: ΔH 38 kJ/mol
  broken: C-H in OCc1nc[nH]n1 496, N-H in N 449
  formed: C-N in Nc1nc(CO)n[nH]1 472, H-H in [H][H] 435